Computed bond lengths and angles of CC#CN(CC#N)C(=O)O (isolated molecules, atoms numbered as in the SMILES, hydrogens last)

bond,length (Å)
C1-C2,1.459
C2#C3,1.203
C3-N4,1.357
N4-C5,1.452
C5-C6,1.470
C6#N7,1.155
N4-C8,1.378
C8=O9,1.206
C8-O10,1.339

angle,value (degrees)
C1-C2-C3,178.4
C2-C3-N4,175.5
C3-N4-C5,118.4
C3-N4-C8,123.2
C5-N4-C8,117.9
N4-C5-C6,111.9
C5-C6-N7,179.5
N4-C8-O9,123.8
N4-C8-O10,111.4
O9-C8-O10,124.8